## Conformers (calculated, isolated molecules, atoms numbered as in the SMILES, hydrogens last, machine-learned potential, ±0.4 kJ/mol)

### C=C[C@@H](N/C=C\c1ccc(C#N)cc1)[S@](C)=O

conformer  shape                                                                                                                          energy above the lowest (kJ/mol)
1          C1-C2-C3-N4 5°; C2-C3-N4-C5 -172°; C3-N4-C5-C6 -156°; C5-C6-C7-C8 144°; C2-C3-S15-C16 -79°                                     0.0
2          C1-C2-C3-N4 144°; C2-C3-N4-C5 -71°; C3-N4-C5-C6 -149°; C5-C6-C7-C8 -148°; C2-C3-S15-C16 -54°; hydrogen bond N4-H···O17 2.12 Å  1.2
3          C1-C2-C3-N4 -8°; C2-C3-N4-C5 -79°; C3-N4-C5-C6 -147°; C5-C6-C7-C8 -146°; C2-C3-S15-C16 -58°; hydrogen bond N4-H···O17 2.12 Å   1.6
4          C1-C2-C3-N4 122°; C2-C3-N4-C5 -69°; C3-N4-C5-C6 158°; C5-C6-C7-C8 -152°; C2-C3-S15-C16 47°                                     5.1
5          C1-C2-C3-N4 129°; C2-C3-N4-C5 -162°; C3-N4-C5-C6 50°; C5-C6-C7-C8 28°; C2-C3-S15-C16 52°                                       6.1

### OC(O)(CCc1ccccc1)c1ccco1

conformer  shape                                                                                       energy above the lowest (kJ/mol)
1          H17-O1-C2-O3 -61°; O1-C2-O3-H18 -67°; O1-C2-C4-C5 48°; C2-C4-C5-C6 63°; C4-C5-C6-C7 73°     0.0
2          H17-O1-C2-O3 -55°; O1-C2-O3-H18 -65°; O1-C2-C4-C5 60°; C2-C4-C5-C6 -180°; C4-C5-C6-C7 100°  2.6
3          H17-O1-C2-O3 78°; O1-C2-O3-H18 58°; O1-C2-C4-C5 -59°; C2-C4-C5-C6 72°; C4-C5-C6-C7 64°      4.8
4          H17-O1-C2-O3 58°; O1-C2-O3-H18 78°; O1-C2-C4-C5 -179°; C2-C4-C5-C6 74°; C4-C5-C6-C7 65°     4.9